# Computed geometry (isolated molecules, Å, at the energy minimum)

## O=C(/C=C(/O)C(=O)O)COc1ccccc1, C11H10O5

26
O=C(/C=C(/O)C(=O)O)COc1ccccc1
H -1.5019 -0.9297 0.5385
H 0.1322 1.9153 0.1743
H 0.9379 -4.8099 0.7614
C 2.7251 -3.6492 0.9835
C -2.5415 3.9404 -0.9596
C 1.3757 -3.8227 0.7210
C -1.2521 3.3437 -0.4019
O -3.4953 3.1698 -1.3930
C 3.2736 -2.3687 0.9250
C 2.4800 -1.2787 0.6107
O -2.6013 5.1516 -0.9643
C 0.5622 -2.7350 0.4007
O -2.7028 0.7972 -1.0835
H 2.8881 -0.2798 0.5583
C -0.9329 -0.4830 -0.2835
H -0.4849 -2.8971 0.1975
C -1.5754 0.8537 -0.5870
C 1.1228 -1.4641 0.3504
O -0.4308 4.3110 -0.0178
O 0.4217 -0.3264 0.0543
H -0.9138 5.1393 -0.2167
C -0.8494 2.0558 -0.2514
H 3.3464 -4.4979 1.2286
H 4.3254 -2.2198 1.1237
H -3.2514 2.1988 -1.3030
H -1.0574 -1.1146 -1.1662

Rotational constants (GHz): 1.639, 0.196, 0.176

## FC(F)(F)Oc1nc2nccnc2s1, C6H2F3N3OS

16
FC(F)(F)Oc1nc2nccnc2s1
H -2.2123 -0.5350 3.2535
F 2.1380 -2.1259 -1.9666
F 2.2749 -1.2064 -3.9011
C 0.7790 0.1828 -1.1550
F 0.3579 -1.7709 -3.1186
C -1.6229 -0.0264 2.5033
C -0.2071 1.2766 0.7259
H -1.8137 1.9159 3.4232
N -0.6812 2.0260 1.7022
C -1.4016 1.3482 2.6014
N 0.1612 -0.7164 -0.4857
C 1.5479 -1.2976 -2.8057
S 0.7673 1.8379 -0.6047
C -0.4234 -0.1134 0.6145
N -1.1386 -0.7765 1.5114
O 1.4746 -0.0190 -2.2978

Rotational constants (GHz): 1.662, 0.361, 0.312